**Dissociation curves, computed (isolated molecules, molecules kept rigid in the shapes that they have in contact, zero with the same shapes far apart, from a machine-learned potential, ±0.4 kJ/mol)**

**CC#C[C@@H]1CS1 and acetonitrile (CC#N), S···C**

| distance (Å) | energy (kJ/mol) |
| --- | --- |
| 3.23 | -15.3 |
| 3.43 | -21.4 |
| 3.63 | -22.8 |
| 3.83 | -21.8 |
| 4.03 | -19.8 |
| 4.33 | -16.2 |
| 4.63 | -12.8 |
| 5.13 | -8.2 |
| 5.63 | -5.1 |
| 6.63 | -2.0 |
| 7.63 | -0.8 |
| 9.63 | -0.2 |

**CC(=O)NCN and hydrogen chloride (Cl), O···H**

| distance (Å) | energy (kJ/mol) |
| --- | --- |
| 1.33 | -13.2 |
| 1.53 | -34.3 |
| 1.73 | -38.8 |
| 1.93 | -36.4 |
| 2.13 | -31.4 |
| 2.43 | -23.3 |
| 2.73 | -16.7 |
| 3.23 | -9.3 |
| 3.73 | -5.4 |
| 4.73 | -2.3 |
| 5.73 | -1.3 |
| 7.73 | -0.6 |

**O=C(F)CS and dimethyl sulfide (CSC), C···S**

| distance (Å) | energy (kJ/mol) |
| --- | --- |
| 2.91 | -15.4 |
| 3.11 | -24.7 |
| 3.31 | -26.8 |
| 3.51 | -25.6 |
| 3.71 | -22.9 |
| 4.01 | -18.3 |
| 4.31 | -14.2 |
| 4.81 | -9.1 |
| 5.31 | -5.9 |
| 6.31 | -2.6 |
| 7.31 | -1.3 |
| 9.31 | -0.4 |

**O=C=NCCO and fluoromethane (CF), H···F**

| distance (Å) | energy (kJ/mol) |
| --- | --- |
| 1.51 | -8.5 |
| 1.71 | -23.5 |
| 1.91 | -26.6 |
| 2.11 | -25.0 |
| 2.31 | -21.9 |
| 2.61 | -17.0 |
| 2.91 | -12.9 |
| 3.41 | -8.3 |
| 3.91 | -5.6 |
| 4.91 | -2.8 |
| 5.91 | -1.6 |
| 7.91 | -0.7 |

**water (O) and hydrogen chloride (Cl), O···Cl**

| distance (Å) | energy (kJ/mol) |
| --- | --- |
| 2.79 | -7.5 |
| 2.99 | -20.2 |
| 3.19 | -23.0 |
| 3.39 | -21.5 |
| 3.59 | -18.6 |
| 3.89 | -14.0 |
| 4.19 | -10.3 |
| 4.69 | -6.3 |
| 5.19 | -4.1 |
| 6.19 | -1.9 |
| 7.19 | -1.0 |
| 9.19 | -0.4 |

**COCC1=CC1 and fluorobenzene (Fc1ccccc1), C···C**

| distance (Å) | energy (kJ/mol) |
| --- | --- |
| 3.14 | -7.9 |
| 3.34 | -14.7 |
| 3.54 | -16.2 |
| 3.74 | -15.3 |
| 3.94 | -13.4 |
| 4.24 | -10.4 |
| 4.54 | -7.8 |
| 5.04 | -4.7 |
| 5.54 | -2.9 |
| 6.54 | -1.2 |
| 7.54 | -0.5 |
| 9.54 | -0.1 |